Reaction energies, calculated (isolated molecules, 298.15 K, from a machine-learned potential, ±3 kJ/mol)

reaction: reaction enthalpy (kJ/mol) | Gibbs energy of reaction (kJ/mol)
methanol, CO + Cc1ccncc1CN → NCc1cnccc1CO + methane, C: -32 | -19
NCc1cncc(Cl)c1CO + hydrogen chloride, Cl → NCc1cnccc1CO + chlorine, ClCl: 116 | 113
NCc1cnc(Cl)cc1Cc1ccccc1 + hydrogen chloride, Cl → NCc1cnccc1Cc1ccccc1 + chlorine, ClCl: 130 | 128
toluene, Cc1ccccc1 + Cc1ccncc1CN → NCc1cnccc1Cc1ccccc1 + methane, C: -13 | 2
methylamine, CN + Cc1cnccc1N → NCc1cnccc1N + methane, C: -29 | -18
NCc1c(N)ccnc1[N+](=O)[O-] + water, O → NCc1cnccc1N + nitric acid, O[N+](=O)[O-]: 120 | 114